Tautomers (calculated, gas phase, 298.15 K, ±3 kJ/mol)

tautomer A,tautomer B,ΔH (A to B) (kJ/mol),ΔG (A to B) (kJ/mol),B at equilibrium (%)
C=C1NC(F)C(=N)N=C1C(C)c1nnon1,Cc1nc(F)c(N)nc1C(C)c1nnon1,-122,-124,>99
CC(=C1N=NON1)c1nc(N)c(F)nc1C,Cc1nc(F)c(N)nc1C(C)c1nnon1,-111,-112,>99
CC(=C1N=NON1)c1[nH]c(=N)c(F)nc1C,Cc1nc(F)c(N)nc1C(C)c1nnon1,-174,-174,>99
CC1=NC(F)C(=N)N=C1C(C)c1nnon1,Cc1nc(F)c(N)nc1C(C)c1nnon1,-129,-130,>99
Cc1nc(N=C(O)c2cccnc2)n(C(F)F)c1CO,Cc1nc(NC(=O)c2cccnc2)n(C(F)F)c1CO,18,17,<1
Cc1[nH]c(=NC(=O)c2cccnc2)n(C(F)F)c1CO,Cc1nc(NC(=O)c2cccnc2)n(C(F)F)c1CO,22,20,<1
C=C1NC(NC(C)c2cccc3cccc(CCO)c23)=NO1,Cc1nc(NC(C)c2cccc3cccc(CCO)c23)no1,-111,-112,>99
Cc1nc(=NC(C)c2cccc3cccc(CCO)c23)[nH]o1,Cc1nc(NC(C)c2cccc3cccc(CCO)c23)no1,-76,-78,>99
C=C1N=C(NC(C)c2cccc3cccc(CCO)c23)NO1,Cc1nc(NC(C)c2cccc3cccc(CCO)c23)no1,-115,-117,>99
C=C1NC(=NC(C)c2cccc3cccc(CCO)c23)NO1,Cc1nc(NC(C)c2cccc3cccc(CCO)c23)no1,-144,-143,>99
Cc1nnc(OCc2cnns2)[nH]1,Cc1nc(OCc2cnns2)n[nH]1,-18,-20,>99
C=C1NN=C(OCc2cnns2)N1,Cc1nc(OCc2cnns2)n[nH]1,-113,-116,>99
Cc1n[nH]c(OCc2cnns2)n1,Cc1nc(OCc2cnns2)n[nH]1,4,3,24
C=C1N=C(OCc2cnns2)NN1,Cc1nc(OCc2cnns2)n[nH]1,-120,-124,>99
C=C1Nc2c(noc2C(Br)=NOC(=O)O)N=C1[N+](=O)[O-],Cc1nc2c(C(Br)=NOC(=O)O)onc2nc1[N+](=O)[O-],-27,-26,>99
C=c1nc2c(=C(Br)NOC(=O)O)onc2nc1[N+](=O)[O-],Cc1nc2c(C(Br)=NOC(=O)O)onc2nc1[N+](=O)[O-],-101,-102,>99
Cc1nc2c(o1)CC2=C(N)O,Cc1nc2c(o1)CC2C(N)=O,-104,-104,>99
C=C1NC2=C(CC2C(=N)O)O1,Cc1nc2c(o1)CC2C(N)=O,-140,-145,>99
C=C1NC2=C(CC2C(N)=O)O1,Cc1nc2c(o1)CC2C(N)=O,-88,-93,>99
Cc1nc2c(o1)CC2C(=N)O,Cc1nc2c(o1)CC2C(N)=O,-49,-51,>99
C=C1NC2=C(CSC(C(F)F)C2O)O1,Cc1nc2c(o1)CSC(C(F)F)C2O,-102,-104,>99
C=c1nc2c(cc1[N+](=O)[O-])=NSN2,Cc1nc2nsnc2cc1[N+](=O)[O-],-119,-115,>99
C=C1Nc2nsnc2C=C1[N+](=O)[O-],Cc1nc2nsnc2cc1[N+](=O)[O-],-46,-45,>99
Cc1[nH]cnc1CNc1nccc2ccccc12,Cc1nc[nH]c1CNc1nccc2ccccc12,-5,-5,89
Cc1[nH]cnc1CN=c1[nH]ccc2ccccc12,Cc1nc[nH]c1CNc1nccc2ccccc12,-30,-31,>99
Cc1nc[nH]c1CN=c1[nH]ccc2ccccc12,Cc1nc[nH]c1CNc1nccc2ccccc12,-38,-38,>99
Cc1ncc(C(C=Cc2ccno2)CC=C2C=CC=CN2)o1,Cc1ncc(C(C=Cc2ccno2)CCc2ccccn2)o1,-86,-86,>99
C=C1NC=C(C(C=Cc2ccno2)CC=C2C=CC=CN2)O1,Cc1ncc(C(C=Cc2ccno2)CCc2ccccn2)o1,-192,-193,>99
C=C1NC=C(C(C=Cc2ccno2)CCc2ccccn2)O1,Cc1ncc(C(C=Cc2ccno2)CCc2ccccn2)o1,-104,-105,>99